## Enthalpies of homolysis, calculated (gas phase, 298.15 K, from a machine-learned potential, ±2 kJ/mol)

### C=Cc1cccc2ccc(Cl)cc12

| bond | radicals formed | enthalpy of homolysis (kJ/mol) |
| --- | --- | --- |
| C-Cl | C=Cc1cccc2cc[c]cc12 + [Cl] | 406.1 |
| C-H | C=[C]c1cccc2ccc(Cl)cc12 + [H] | 414.7 |
| C-H | [CH]=Cc1cccc2ccc(Cl)cc12 + [H] | 466.7 |
| C-H | C=Cc1[c]ccc2ccc(Cl)cc12 + [H] | 472.0 |
| C-H | C=Cc1c[c]cc2ccc(Cl)cc12 + [H] | 472.3 |
| C-H | C=Cc1cccc2[c]cc(Cl)cc12 + [H] | 473.8 |
| C-H | C=Cc1cc[c]c2ccc(Cl)cc12 + [H] | 474.5 |
| C-H | C=Cc1cccc2ccc(Cl)[c]c12 + [H] | 475.0 |
| C-H | C=Cc1cccc2c[c]c(Cl)cc12 + [H] | 479.5 |
| C-C | [CH]=C + Clc1ccc2ccc[c]c2c1 | 481.7 |

### C=Cc1cccc2ccc(F)cc12

| bond | radicals formed | enthalpy of homolysis (kJ/mol) |
| --- | --- | --- |
| C-H | C=[C]c1cccc2ccc(F)cc12 + [H] | 415.1 |
| C-H | [CH]=Cc1cccc2ccc(F)cc12 + [H] | 466.7 |
| C-H | C=Cc1[c]ccc2ccc(F)cc12 + [H] | 471.8 |
| C-H | C=Cc1c[c]cc2ccc(F)cc12 + [H] | 472.5 |
| C-H | C=Cc1cc[c]c2ccc(F)cc12 + [H] | 474.1 |
| C-H | C=Cc1cccc2[c]cc(F)cc12 + [H] | 474.5 |
| C-H | C=Cc1cccc2ccc(F)[c]c12 + [H] | 479.4 |
| C-C | [CH]=C + Fc1ccc2ccc[c]c2c1 | 481.6 |
| C-H | C=Cc1cccc2c[c]c(F)cc12 + [H] | 482.1 |
| C-F | C=Cc1cccc2cc[c]cc12 + [F] | 529.5 |

### C=Cc1cccc2ccc(N(C)C)cc12

| bond | radicals formed | enthalpy of homolysis (kJ/mol) |
| --- | --- | --- |
| C-N | C=Cc1cccc2ccc([N]C)cc12 + [CH3] | 287.8 |
| C-H | [CH2]N(C)c1ccc2cccc(C=C)c2c1 + [H] | 377.1 |
| C-N | C=Cc1cccc2cc[c]cc12 + C[N]C | 398.1 |
| C-H | C=[C]c1cccc2ccc(N(C)C)cc12 + [H] | 414.5 |
| C-H | C=Cc1cccc2c[c]c(N(C)C)cc12 + [H] | 464.7 |
| C-H | C=Cc1cccc2ccc(N(C)C)[c]c12 + [H] | 465.0 |
| C-H | [CH]=Cc1cccc2ccc(N(C)C)cc12 + [H] | 467.9 |
| C-H | C=Cc1[c]ccc2ccc(N(C)C)cc12 + [H] | 470.9 |
| C-H | C=Cc1cccc2[c]cc(N(C)C)cc12 + [H] | 471.6 |
| C-H | C=Cc1c[c]cc2ccc(N(C)C)cc12 + [H] | 472.2 |
| C-H | C=Cc1cc[c]c2ccc(N(C)C)cc12 + [H] | 473.2 |
| C-C | [CH]=C + CN(C)c1ccc2ccc[c]c2c1 | 480.9 |